## Effects of one substituent (computed, gas phase, 298.15 K, from a machine-learned potential, ±0.5 kcal/mol)

### Bond dissociation enthalpy

substituent    molecule              product                    bond dissociation enthalpy (kcal/mol)
hydroxy        CC(C)COC(=O)NCO       CC(C)C[O] + O=[C]NCO       101.0
bromo          CC(C)COC(=O)NCBr      CC(C)C[O] + O=[C]NCBr      101.3
carbamoyl      CC(C)COC(=O)NCC(N)=O  CC(C)C[O] + NC(=O)CN[C]=O  100.1
chloro         CC(C)COC(=O)NCCl      CC(C)C[O] + O=[C]NCCl      101.3
dimethylamino  CC(C)COC(=O)NCN(C)C   CC(C)C[O] + CN(C)CN[C]=O   99.0

substituent     molecule                      product                               bond dissociation enthalpy (kcal/mol)
ethyl           CCc1cncc(C(F)(F)F)c1          CCc1[c]c(C(F)(F)F)cnc1 + [H]          113.1
methylthio      CSc1cncc(C(F)(F)F)c1          CSc1[c]c(C(F)(F)F)cnc1 + [H]          113.1
mercapto        FC(F)(F)c1cncc(S)c1           FC(F)(F)c1[c]c(S)cnc1 + [H]           113.8
isopropyl       CC(C)c1cncc(C(F)(F)F)c1       CC(C)c1[c]c(C(F)(F)F)cnc1 + [H]       112.9
methylsulfonyl  CS(=O)(=O)c1cncc(C(F)(F)F)c1  CS(=O)(=O)c1[c]c(C(F)(F)F)cnc1 + [H]  115.2

### Hydrolysis of the C(=O)-N bond with O

substituent      molecule                          product                               reaction enthalpy (kcal/mol)
bromo            O=Cc1cccc(C(=O)NCBr)c1            NCBr + O=Cc1cccc(C(=O)O)c1            0.9
dimethylamino    CN(C)CNC(=O)c1cccc(C=O)c1         CN(C)CN + O=Cc1cccc(C(=O)O)c1         5.8
methoxycarbonyl  COC(=O)CNC(=O)c1cccc(C=O)c1       COC(=O)CN + O=Cc1cccc(C(=O)O)c1       5.7
nitro            O=Cc1cccc(C(=O)NC[N+](=O)[O-])c1  NC[N+](=O)[O-] + O=Cc1cccc(C(=O)O)c1  3.3
tert-butyl       CC(C)(C)CNC(=O)c1cccc(C=O)c1      CC(C)(C)CN + O=Cc1cccc(C(=O)O)c1      7.2